Conformers, computed (isolated molecules, atoms numbered as in the SMILES, hydrogens last, from a machine-learned potential, ±0.4 kJ/mol)

C[C@@H](c1ccc2ccccc2n1)[C@H]1CCNC1:

conformer,shape,relative energy (kJ/mol)
1,C1-C2-C3-C4 -112°; C1-C2-C13-C14 66°,0.00
2,C1-C2-C3-C4 62°; C1-C2-C13-C14 66°,0.44
3,C1-C2-C3-C4 -102°; C1-C2-C13-C14 62°,1.13
4,C1-C2-C3-C4 36°; C1-C2-C13-C14 168°,3.70
5,C1-C2-C3-C4 26°; C1-C2-C13-C14 -63°,6.08

COc1scc2ncc(C(=O)c3cncnc3[C@@H](C=O)CN)nc12:

conformer,shape,relative energy (kJ/mol)
1,C1-O2-C3-S4 176°; C8-C9-C10-O11 -3°; C9-C10-C12-C13 52°; N16-C17-C18-C19 127°; C17-C18-C19-O20 146°,0.00
2,C1-O2-C3-S4 -173°; C8-C9-C10-O11 7°; C9-C10-C12-C13 47°; N16-C17-C18-C19 -110°; C17-C18-C19-O20 -32°,2.81
3,C1-O2-C3-S4 -177°; C8-C9-C10-O11 -9°; C9-C10-C12-C13 -47°; N16-C17-C18-C19 -24°; C17-C18-C19-O20 129°,5.33
4,C1-O2-C3-S4 -176°; C8-C9-C10-O11 12°; C9-C10-C12-C13 46°; N16-C17-C18-C19 -46°; C17-C18-C19-O20 -92°,6.65
5,C1-O2-C3-S4 -174°; C8-C9-C10-O11 -5°; C9-C10-C12-C13 -47°; N16-C17-C18-C19 -25°; C17-C18-C19-O20 -118°,9.02

CS[C@@]1(C(F)(F)F)SCCc2ccccc21:

conformer,shape,relative energy (kJ/mol)
1,C1-S2-C3-C4 171°; S2-C3-C4-F5 176°,0.00
2,C1-S2-C3-C4 -60°; S2-C3-C4-F5 -164°,3.49
3,C1-S2-C3-C4 79°; S2-C3-C4-F5 -176°,5.94
4,C1-S2-C3-C4 -71°; S2-C3-C4-F5 64°,6.26
5,C1-S2-C3-C4 -67°; S2-C3-C4-F5 73°,9.64